Calculated electron affinities of radicals (isolated molecules, 298.15 K, machine-learned potential, ±0.6 kcal/mol)

| radical | anion | electron affinity (kcal/mol) |
| --- | --- | --- |
| O=C(OCCc1ccccc1)[C](O)C1CC1 | O=C(OCCc1ccccc1)[C-](O)C1CC1 | 28.4 |
| CC[C](O)C(=O)OCN | CC[C-](O)C(=O)OCN | 29.2 |
| O=C(CO)[C](O)Oc1ccccc1 | O=C(CO)[C-](O)Oc1ccccc1 | 43.8 |
| CCOc1cccc(C[O])c1 | CCOc1cccc(C[O-])c1 | 50.8 |
| O=C([CH]O)C(O)Oc1ccccc1 | O=C([CH-]O)C(O)Oc1ccccc1 | 51.1 |
| CCC([O])C(=O)OCN | CCC([O-])C(=O)OCN | 54.9 |
| [O]C(C(=O)OCCc1ccccc1)C1CC1 | O=C(OCCc1ccccc1)C([O-])C1CC1 | 58.1 |
| [CH2]S(=O)(=O)c1cnccn1 | [CH2-]S(=O)(=O)c1cnccn1 | 60.7 |
| [CH2]S(=O)(=O)c1ncc(C(N)=O)cn1 | [CH2-]S(=O)(=O)c1ncc(C(N)=O)cn1 | 61.3 |
| N#Cc1cscc1[S] | N#Cc1cscc1[S-] | 64.2 |
| [C]#CC(C)CC1CC1 | [C-]#CC(C)CC1CC1 | 67.8 |
| [O]C(Oc1ccccc1)C(=O)CO | O=C(CO)C([O-])Oc1ccccc1 | 81.8 |
| CS(=O)(=O)c1ncc(C([NH])=O)cn1 | CS(=O)(=O)c1ncc(C([NH-])=O)cn1 | 90.2 |
| [O]C(=O)C=CC(=O)OCOc1ccccc1 | O=C([O-])C=CC(=O)OCOc1ccccc1 | 91.0 |